# Computed geometry and vibrations of CO[C@@H]1[C@@H]([C@H](C)CBr)[C@@H]2[C@@H](c3nnoc3C[C@@H]2C=O)N1C, C14H20BrN3O3 (gas phase, Å, at the energy minimum)

Vibrational wavenumbers, cm⁻¹: 33, 50, 66, 70, 95, 98, 105, 120, 130, 156, 164, 195, 220, 231, 253, 258, 274, 277, 296, 308, 334, 343, 361, 384, 402, 430, 468, 486, 549, 567, 598, 618, 641, 656, 672, 705, 730, 772, 852, 865, 868, 890, 909, 917, 954, 975, 981, 997, 999, 1030, 1038, 1059, 1077, 1090, 1104, 1132, 1139, 1152, 1174, 1183, 1192, 1202, 1205, 1228, 1236, 1245, 1255, 1264, 1266, 1285, 1297, 1303, 1310, 1327, 1341, 1366, 1372, 1380, 1390, 1407, 1418, 1422, 1427, 1433, 1459, 1468, 1480, 1481, 1485, 1496, 1503, 1505, 1507, 1516, 1526, 1669, 1756, 2953, 2977, 3005, 3012, 3019, 3031, 3041, 3046, 3046, 3054, 3079, 3082, 3089, 3090, 3099, 3116, 3128, 3128, 3141, 3161
Zero-point energy: 211.9 kcal/mol
Entropy at 298.15 K (vibrations below 60 cm^-1 counted as 60): 615.2 J/(mol K)
Rotational constants (GHz): 0.360, 0.177, 0.150

41
CO[C@@H]1[C@@H]([C@H](C)CBr)[C@@H]2[C@@H](c3nnoc3C[C@@H]2C=O)N1C C14H20BrN3O3
C -2.75 0.90 2.29
O -1.61 0.12 2.00
C -1.03 0.36 0.73
C -0.48 -0.97 0.20
C -1.37 -1.70 -0.80
C -2.76 -1.95 -0.23
C -0.74 -2.99 -1.30
Br -0.37 -4.28 0.13
C 0.97 -0.67 -0.21
C 1.32 0.39 0.84
C 2.58 1.08 0.46
N 3.40 1.88 1.23
N 4.39 2.26 0.57
O 4.28 1.69 -0.77
C 3.16 0.99 -0.76
C 2.63 0.23 -1.92
C 1.15 -0.09 -1.63
C 0.32 1.16 -1.89
O -0.81 1.12 -2.32
N 0.14 1.24 0.76
C 0.08 2.37 1.66
H -2.51 1.97 2.37
H -3.52 0.77 1.53
H -3.13 0.56 3.25
H -1.78 0.81 0.08
H -0.41 -1.61 1.09
H -1.47 -1.07 -1.69
H -2.70 -2.53 0.69
H -3.38 -2.49 -0.95
H -3.26 -1.01 -0.01
H 0.23 -2.83 -1.77
H -1.40 -3.51 -1.99
H 1.60 -1.55 -0.11
H 1.44 -0.08 1.83
H 3.20 -0.69 -2.04
H 2.74 0.80 -2.84
H 0.81 -0.83 -2.36
H 0.83 2.12 -1.74
H -0.04 2.07 2.70
H -0.75 3.02 1.37
H 1.00 2.94 1.57